Conformers, computed (gas phase, atoms numbered as in the SMILES, hydrogens last, from a machine-learned potential, ±0.1 kcal/mol)

N#C[C@@H]1CCN1

conformer	shape	ΔE (kcal/mol)
1	differs in other angles	0.00
2	differs in other angles	0.54

12
N#C[C@@H]1CCN1 conformer 1, 0.00 kcal/mol
N 1.72 -1.96 1.17
C 1.20 -1.30 0.37
C 0.48 -0.48 -0.61
C 0.39 1.01 -0.18
C -1.00 0.64 0.37
N -0.99 -0.56 -0.50
H 0.88 -0.69 -1.60
H 1.13 1.36 0.52
H 0.33 1.65 -1.05
H -0.97 0.41 1.43
H -1.82 1.33 0.17
H -1.34 -1.41 -0.09

12
N#C[C@@H]1CCN1 conformer 2, 0.54 kcal/mol
N 1.70 -1.63 2.14
C 1.26 -1.05 1.23
C 0.72 -0.30 0.11
C -0.18 0.92 0.42
C -1.06 0.41 -0.74
N -0.43 -0.92 -0.58
H 1.54 -0.03 -0.56
H -0.67 0.81 1.38
H 0.27 1.90 0.33
H -2.14 0.41 -0.60
H -0.81 0.90 -1.69
H -0.20 -1.42 -1.43

O=C[C@@H]1CCN1

conformer	shape	ΔE (kcal/mol)
1	O1-C2-C3-C4 103°	0.00
2	O1-C2-C3-C4 -109°	1.09
3	O1-C2-C3-C4 -38°	1.78
4	O1-C2-C3-C4 -16°	2.59

13
O=C[C@@H]1CCN1 conformer 1, 0.00 kcal/mol
O -0.09 2.25 -0.69
C -0.89 1.37 -0.47
C -0.57 -0.10 -0.59
C -0.36 -0.75 0.80
C 1.14 -0.61 0.49
N 0.82 -0.40 -0.94
H -1.91 1.61 -0.14
H -1.33 -0.56 -1.23
H -0.75 -0.22 1.66
H -0.69 -1.78 0.81
H 1.58 0.27 0.97
H 1.77 -1.47 0.69
H 1.29 0.39 -1.35

13
O=C[C@@H]1CCN1 conformer 2, 1.09 kcal/mol
O -1.24 0.45 2.62
C -0.53 0.73 1.69
C -0.58 0.05 0.35
C 0.61 -0.88 0.03
C 0.60 -0.23 -1.36
N -0.17 0.90 -0.78
H 0.26 1.50 1.77
H -1.55 -0.45 0.23
H 1.49 -0.62 0.60
H 0.43 -1.95 0.09
H 0.04 -0.82 -2.09
H 1.56 0.06 -1.79
H -0.92 1.25 -1.35

13
O=C[C@@H]1CCN1 conformer 3, 1.78 kcal/mol
O 0.45 2.26 1.43
C -0.43 1.62 0.92
C -0.31 0.16 0.57
C 1.04 -0.33 0.03
C 0.22 -1.03 -1.07
N -0.95 -0.18 -0.72
H -1.40 2.08 0.66
H -0.67 -0.43 1.42
H 1.63 -0.96 0.68
H 1.64 0.49 -0.34
H 0.06 -2.09 -0.85
H 0.55 -0.92 -2.10
H -1.83 -0.67 -0.66

13
O=C[C@@H]1CCN1 conformer 4, 2.59 kcal/mol
O 1.99 0.20 -1.23
C 1.66 -0.25 -0.16
C 0.29 -0.76 0.19
C -0.80 -0.33 -0.80
C -1.07 0.84 0.17
N -0.35 0.09 1.23
H 2.38 -0.27 0.68
H 0.36 -1.82 0.47
H -1.62 -1.04 -0.83
H -0.46 -0.09 -1.80
H -2.11 1.05 0.42
H -0.57 1.75 -0.15
H 0.30 0.64 1.79

OC[C@@H]1CCN1

conformer	shape	ΔE (kcal/mol)
1	H7-O1-C2-C3 41°; O1-C2-C3-C4 55°; hydrogen bond O1-H···N6 2.21 Å	0.00
2	H7-O1-C2-C3 -62°; O1-C2-C3-C4 160°	1.72
3	H7-O1-C2-C3 -169°; O1-C2-C3-C4 178°	3.37
4	H7-O1-C2-C3 66°; O1-C2-C3-C4 -72°	3.42
5	H7-O1-C2-C3 -65°; O1-C2-C3-C4 -71°	3.73

15
OC[C@@H]1CCN1 conformer 1, 0.00 kcal/mol
O 0.26 1.16 -1.85
C -0.93 0.73 -1.24
C -0.64 -0.08 0.00
C 0.24 0.54 1.10
C 1.00 -0.80 1.11
N 0.42 -1.10 -0.22
H 0.86 0.40 -1.78
H -1.52 0.13 -1.94
H -1.51 1.62 -0.99
H -1.57 -0.50 0.41
H 0.84 1.35 0.71
H -0.25 0.84 2.02
H 2.09 -0.77 1.12
H 0.64 -1.47 1.89
H 0.09 -2.05 -0.35

15
OC[C@@H]1CCN1 conformer 2, 1.72 kcal/mol
O -1.22 0.59 -2.17
C 0.03 0.18 -1.64
C 0.11 0.49 -0.17
C 1.15 -0.26 0.69
C -0.00 -0.54 1.67
N -0.97 -0.17 0.60
H -1.88 0.08 -1.70
H 0.80 0.72 -2.20
H 0.17 -0.89 -1.79
H 0.14 1.58 -0.01
H 1.99 0.31 1.06
H 1.51 -1.16 0.19
H -0.00 0.16 2.51
H -0.11 -1.55 2.04
H -1.71 0.45 0.91

15
OC[C@@H]1CCN1 conformer 3, 3.37 kcal/mol
O 1.09 0.14 2.28
C 1.08 0.63 0.95
C 0.25 -0.31 0.12
C 0.04 0.01 -1.37
C -1.42 -0.42 -1.14
N -1.21 -0.19 0.31
H 1.46 0.81 2.85
H 2.10 0.67 0.54
H 0.64 1.63 0.90
H 0.62 -1.33 0.26
H 0.63 -0.54 -2.10
H 0.12 1.08 -1.56
H -1.57 -1.47 -1.40
H -2.21 0.18 -1.58
H -1.62 -0.88 0.93

15
OC[C@@H]1CCN1 conformer 4, 3.42 kcal/mol
O 0.85 1.64 -1.79
C 0.14 0.42 -1.59
C -0.37 0.30 -0.18
C 0.64 0.02 0.95
C -0.38 -1.01 1.46
N -1.02 -1.00 0.12
H 1.65 1.61 -1.25
H 0.76 -0.45 -1.82
H -0.69 0.44 -2.30
H -1.00 1.17 0.06
H 0.90 0.84 1.61
H 1.55 -0.45 0.57
H -1.01 -0.59 2.25
H -0.01 -1.98 1.77
H -2.03 -0.98 0.13

OCC[C@@H]1CCN1

conformer	shape	ΔE (kcal/mol)
1	H8-O1-C2-C3 -48°; O1-C2-C3-C4 66°; C2-C3-C4-C5 56°; hydrogen bond O1-H···N7 1.96 Å	0.00
2	H8-O1-C2-C3 69°; O1-C2-C3-C4 -54°; C2-C3-C4-C5 90°; hydrogen bond O1-H···N7 2.09 Å	2.57
3	H8-O1-C2-C3 64°; O1-C2-C3-C4 61°; C2-C3-C4-C5 166°	3.03
4	H8-O1-C2-C3 176°; O1-C2-C3-C4 179°; C2-C3-C4-C5 170°	3.82
5	H8-O1-C2-C3 -58°; O1-C2-C3-C4 -177°; C2-C3-C4-C5 171°	3.94

18
OCC[C@@H]1CCN1 conformer 1, 0.00 kcal/mol
O 0.50 -1.90 1.36
C 0.87 -0.58 1.69
C 1.40 0.19 0.48
C 0.37 0.43 -0.61
C -0.96 1.15 -0.30
C -1.61 0.12 -1.23
N -0.43 -0.76 -1.04
H -0.04 -1.83 0.56
H 1.64 -0.64 2.45
H 0.02 -0.04 2.13
H 2.24 -0.36 0.07
H 1.78 1.16 0.81
H 0.85 0.91 -1.47
H -1.03 2.20 -0.57
H -1.27 1.01 0.73
H -1.69 0.49 -2.26
H -2.56 -0.33 -0.93
H -0.09 -1.22 -1.87

18
OCC[C@@H]1CCN1 conformer 2, 2.57 kcal/mol
O 0.38 -1.60 -1.42
C -0.66 -1.86 -0.50
C -1.38 -0.60 -0.04
C -0.44 0.46 0.52
C 0.17 1.52 -0.43
C 1.46 1.36 0.38
N 0.96 0.03 0.83
H 1.05 -1.15 -0.88
H -0.27 -2.39 0.38
H -1.37 -2.53 -0.99
H -2.12 -0.88 0.71
H -1.92 -0.17 -0.88
H -0.89 0.97 1.37
H -0.30 2.50 -0.45
H 0.26 1.13 -1.44
H 1.53 2.09 1.19
H 2.41 1.32 -0.16
H 1.14 -0.18 1.80

18
OCC[C@@H]1CCN1 conformer 3, 3.03 kcal/mol
O 0.31 -1.97 1.91
C -0.55 -1.92 0.78
C -1.02 -0.52 0.45
C 0.13 0.40 0.12
C -0.16 1.77 -0.54
C 1.02 1.45 -1.47
N 0.89 0.02 -1.10
H -0.19 -1.69 2.68
H -1.40 -2.59 0.91
H 0.05 -2.31 -0.05
H -1.59 -0.11 1.30
H -1.69 -0.57 -0.41
H 0.78 0.52 0.99
H -0.10 2.65 0.08
H -1.11 1.75 -1.07
H 1.95 1.90 -1.10
H 0.91 1.66 -2.53
H 1.76 -0.46 -0.92

18
OCC[C@@H]1CCN1 conformer 4, 3.82 kcal/mol
O 2.46 1.55 -1.49
C 1.39 1.41 -0.56
C 1.02 -0.06 -0.52
C -0.10 -0.31 0.47
C -0.78 -1.69 0.50
C -2.10 -0.91 0.64
N -1.41 0.29 0.11
H 2.67 2.49 -1.57
H 0.53 2.00 -0.87
H 1.70 1.74 0.43
H 0.69 -0.37 -1.51
H 1.90 -0.64 -0.24
H 0.22 -0.02 1.48
H -0.51 -2.37 1.29
H -0.70 -2.18 -0.47
H -2.95 -1.24 0.04
H -2.41 -0.82 1.68
H -1.64 1.15 0.59

S[C@@H]1CCN1

conformer	shape	ΔE (kcal/mol)
1	H6-S1-C2-C3 56°	0.00
2	H6-S1-C2-C3 177°	0.43
3	H6-S1-C2-C3 40°	0.62
4	H6-S1-C2-C3 -100°	1.48
5	H6-S1-C2-C3 -80°	1.77

12
S[C@@H]1CCN1 conformer 1, 0.00 kcal/mol
S -1.03 1.57 -1.59
C -0.01 0.32 -0.80
C -0.63 -0.79 0.06
C 0.61 -0.60 0.97
N 0.79 0.74 0.36
H -1.60 1.98 -0.45
H 0.59 -0.11 -1.62
H -0.78 -1.76 -0.40
H -1.54 -0.46 0.54
H 1.40 -1.31 0.72
H 0.45 -0.59 2.04
H 1.74 1.02 0.16

12
S[C@@H]1CCN1 conformer 2, 0.43 kcal/mol
S -0.63 0.65 -1.90
C 0.50 0.47 -0.48
C 0.54 -1.00 -0.04
C -0.45 -0.59 1.06
N -0.05 0.81 0.84
H -0.52 1.98 -2.01
H 1.44 0.97 -0.72
H 1.52 -1.28 0.36
H 0.22 -1.74 -0.77
H -1.49 -0.80 0.77
H -0.27 -0.96 2.07
H -0.80 1.49 0.83

12
S[C@@H]1CCN1 conformer 3, 0.62 kcal/mol
S -1.80 1.21 0.57
C -0.27 0.30 0.91
C 0.90 0.56 -0.07
C 0.51 -0.79 -0.71
N -0.24 -1.12 0.52
H -1.76 1.07 -0.77
H -0.09 0.48 1.97
H 1.86 0.52 0.43
H 0.82 1.45 -0.68
H -0.11 -0.67 -1.60
H 1.32 -1.48 -0.94
H -1.15 -1.54 0.39

12
S[C@@H]1CCN1 conformer 4, 1.48 kcal/mol
S -1.31 1.51 -1.30
C -0.36 0.64 -0.03
C 0.93 -0.12 -0.40
C 0.36 -1.26 0.47
N -0.98 -0.65 0.32
H -0.85 2.74 -1.03
H -0.21 1.31 0.81
H 0.94 -0.38 -1.45
H 1.87 0.33 -0.11
H 0.75 -1.21 1.50
H 0.44 -2.27 0.10
H -1.58 -0.64 1.13

[SiH3][C@@H]1CCN1

conformer	shape	ΔE (kcal/mol)
1	differs in other angles	0.00
2	differs in other angles	0.38
3	differs in other angles	1.87

14
[SiH3][C@@H]1CCN1 conformer 1, 0.00 kcal/mol
Si 0.88 -1.61 -0.88
C -0.29 -0.23 -0.38
C 0.26 1.20 -0.16
C -0.62 1.23 1.10
N -0.65 -0.26 1.07
H 0.27 -2.92 -0.58
H 1.17 -1.54 -2.33
H 2.14 -1.47 -0.12
H -1.18 -0.19 -1.03
H 1.32 1.20 0.08
H 0.06 1.94 -0.94
H -1.60 1.68 0.89
H -0.20 1.65 2.01
H -1.55 -0.67 1.28

14
[SiH3][C@@H]1CCN1 conformer 2, 0.38 kcal/mol
Si -1.15 1.10 -0.89
C 0.14 -0.27 -0.75
C -0.10 -1.25 0.43
C 0.93 -0.40 1.20
N 1.41 0.15 -0.09
H -1.37 1.69 0.45
H -2.43 0.58 -1.41
H -0.65 2.16 -1.79
H 0.30 -0.74 -1.72
H -1.10 -1.32 0.85
H 0.27 -2.24 0.20
H 0.45 0.34 1.84
H 1.69 -0.93 1.77
H 1.59 1.15 -0.08

14
[SiH3][C@@H]1CCN1 conformer 3, 1.87 kcal/mol
Si -1.85 -0.67 -0.23
C -0.40 0.37 0.33
C 0.69 0.72 -0.71
C 1.71 0.28 0.36
N 0.62 -0.30 1.21
H -2.65 0.08 -1.22
H -1.31 -1.89 -0.86
H -2.72 -1.05 0.90
H -0.76 1.27 0.85
H 0.74 1.75 -1.05
H 0.69 0.06 -1.57
H 2.48 -0.42 0.06
H 2.17 1.12 0.88
H 0.59 -1.31 1.06